**Isomers, calculated (gas phase, 298.15 K)**

C7H15NO2S (±0.009 eV):

isomer	enthalpy above the lowest of these (eV)
CS(=O)(=O)[C@@H]1CCC[C@@H](N)C1	0.000
CS(=O)(=O)[C@@H]1CCC[C@H](N)C1	0.007

C6H14O3S (±0.02 eV):

isomer	enthalpy above the lowest of these (eV)
CC(C)(CO)CS(C)(=O)=O	0.000
CC(C)(CCO)S(C)(=O)=O	0.004
COCC(C)(C)S(C)(=O)=O	0.444
COC(C)(C)CS(C)(=O)=O	0.474
CO[C@@H](C)CCS(C)(=O)=O	0.477

C7H9N (±0.008 eV):

isomer	enthalpy above the lowest of these (eV)
C#C[C@@H]1C[N@@]1CC=C	0.000
C#C[C@@H]1C[N@]1CC=C	0.015